## Enthalpies of isomers, computed (gas phase, 298.15 K)

### C12H14N2O4 (±0.3 kcal/mol)

isomer,enthalpy above the lowest of these (kcal/mol)
CO/C(CC(C)=O)=N\Cc1ccc([N+](=O)[O-])cc1,4.2
CO/C(CC(C)=O)=N/Cc1ccc([N+](=O)[O-])cc1,0.0

### C16H21NO5S (±0.3 kcal/mol)

isomer,enthalpy above the lowest of these (kcal/mol)
COC(=O)[C@@]1(C)C[C@@H]([C@](S)(CNO)c2cccc(C=O)c2)CO1,0.0
COC(=O)[C@@]1(C)C[C@H]([C@](S)(CNO)c2cccc(C=O)c2)CO1,0.1
COC(=O)[C@@]1(C)C[C@H]([C@@](S)(CNO)c2cccc(C=O)c2)CO1,0.7
COC(=O)[C@@]1(C)C[C@@H]([C@@](S)(CNO)c2cccc(C=O)c2)CO1,0.2

### C12H12F2O (±0.2 kcal/mol)

isomer,enthalpy above the lowest of these (kcal/mol)
FC(F)/C=C(\Oc1ccccc1)C1CC1,0.0
FC(F)/C=C(/Oc1ccccc1)C1CC1,0.1

### C14H17NS (±0.7 kcal/mol)

isomer,enthalpy above the lowest of these (kcal/mol)
NC[C@@H](CCc1ccccc1)c1cccs1,15.3
CSc1ccc2ccc(C(C)(C)C)nc2c1,1.4
C=C[C@@H](S/C=C\C1CCC1)c1ccncc1,64.1
C(#CC1C[C@@H]2CCCC[C@H]2C1)c1ccsn1,47.4
NC[C@@H](Cc1ccccc1)Cc1cccs1,16.5
CSc1cccc(CCCc2ccc[nH]2)c1,14.6
CC(C)(C)c1csc(Cc2ccccc2)n1,4.3
CSc1ccc2ccc(C(C)(C)C)cc2n1,0.0
C=C[C@@H](S/C=C/c1ccc(N)cc1)C(=C)C,47.7
CC(C)(C)c1nc(Cc2ccccc2)cs1,4.4
C=CC/C=C/S[C@@H](C=C)c1ccc(N)cc1,52.8
CC(C)c1cccc(SCc2ccc[nH]2)c1,13.4